Computed proton affinities of COCC(=O)CF (isolated molecules, 298.15 K, machine-learned potential, ±0.4 kcal/mol):

ion formed: atom, proton affinity (kcal/mol)
COCC(=[OH+])CF: O, 195.9
C[OH+]CC(=O)CF: O, 194.9